Computed tautomeric equilibria (isolated molecules, 298.15 K, ±1.5 kJ/mol):

tautomer A	tautomer B	ΔH (A to B) (kJ/mol)	ΔG (A to B) (kJ/mol)
O=C1C=CC(O)=NC1	Oc1ccc(O)nc1	-58	-55
O=c1ccc(O)c[nH]1	Oc1ccc(O)nc1	-15	-13
O=C1C=CC(=O)NC1	Oc1ccc(O)nc1	-24	-19
O=C1C=CC(S)=NC1	Oc1ccc(S)nc1	-66	-65
Oc1ccc(=S)[nH]c1	Oc1ccc(S)nc1	-18	-20
O=C1C=CC(=S)NC1	Oc1ccc(S)nc1	-34	-32
S=C1C=CC(Cl)=NC1	Sc1ccc(Cl)nc1	-98	-98
C#Cc1cc(=N)cc[nH]1	C#Cc1cc(N)ccn1	-64	-63